## Heats of reaction (computed, isolated molecules, 298.15 K, from a machine-learned potential, ±0.7 kcal/mol)

reaction: type; reaction enthalpy (kcal/mol)
CSC1CCCC1Cl → CSC1C=CCC1 + Cl: loss of hydrogen chloride; 14.0
CSC1CCCC1Cl + ClCl → ClCSC1CCCC1Cl + Cl: chlorination of a saturated carbon; -26.3
CSC1CCCC1Cl + O → CSC1CCCC1O + Cl: exchange of chlorine for hydroxyl; 3.8
CSC1CCCC1Cl → CSC1=CCCC1 + Cl: loss of hydrogen chloride; 11.5
CSC1CCCC1Cl + OO → CS(=O)C1CCCC1Cl + O: oxidation of the sulfur atom with hydrogen peroxide; -52.6
CSC1CCCC1Cl + ClCl → CSC1C(Cl)CCC1Cl + Cl: chlorination of a saturated carbon; -28.6
O=C(NCO)NCCc1ccccc1 + ClCl → O=C(NCO)NCCc1ccc(Cl)cc1 + Cl: chlorination of the aromatic ring; -29.3
O=C(NCO)NCCc1ccccc1 + O → NCCc1ccccc1 + O=C(O)NCO: hydrolysis of the C(=O)-N bond; 5.9
O=C(NCO)NCCc1ccccc1 + ClCl → O=C(NCO)NCC(Cl)c1ccccc1 + Cl: chlorination of a saturated carbon; -30.0
O=C(NCO)NCCc1ccccc1 + O[N+](=O)[O-] → O=C(NCO)NCCc1ccccc1[N+](=O)[O-] + O: nitration of the aromatic ring with nitric acid; -28.3
O=C(NCO)NCCc1ccccc1 + C → CCNC(=O)NCO + Cc1ccccc1: exchange of groups with methane; 4.3
O=C(NCO)NCCc1ccccc1 + O[N+](=O)[O-] → O=C(NCO)NCCc1ccc([N+](=O)[O-])cc1 + O: nitration of the aromatic ring with nitric acid; -30.6
O=C(NCO)NCCc1ccccc1 + ClCl → O=C(NCO)NCCc1cccc(Cl)c1 + Cl: chlorination of the aromatic ring; -29.5
O=C(NCO)NCCc1ccccc1 + ClCl → O=C(NCCc1ccccc1)NC(O)Cl + Cl: chlorination of a saturated carbon; -30.0
Cc1c[nH]c([N+](=O)[O-])n1 + O[N+](=O)[O-] → Cc1nc([N+](=O)[O-])[nH]c1[N+](=O)[O-] + O: nitration of the aromatic ring with nitric acid; -25.1
Cc1c[nH]c([N+](=O)[O-])n1 + 3 [H][H] → Cc1c[nH]c(N)n1 + 2 O: reduction of the nitro group with hydrogen; -114.5
Cc1c[nH]c([N+](=O)[O-])n1 + ClCl → O=[N+]([O-])c1nc(CCl)c[nH]1 + Cl: chlorination of a saturated carbon; -25.1
CN(C)CC(=O)N(C)CB(O)O + C → CCN(C)C + CN(C=O)CB(O)O: exchange of groups with methane; 6.3
CN(C)CC(=O)N(C)CB(O)O + ClCl → CN(C)CC(=O)N(C)C(Cl)B(O)O + Cl: chlorination of a saturated carbon; -32.1
CN(C)CC(=O)N(C)CB(O)O + O → CN(C)CC(=O)O + CNCB(O)O: hydrolysis of the C(=O)-N bond; 8.0
CN(C)CC(=O)N(C)CB(O)O + ClCl → CN(CCl)CC(=O)N(C)CB(O)O + Cl: chlorination of a saturated carbon; -32.0
CN(C)CC(=O)N(C)CB(O)O + C → CC(=O)N(C)CB(O)O + CN(C)C: exchange of groups with methane; 3.1